Conformers, calculated (isolated molecules, atoms numbered as in the SMILES, hydrogens last, ±0.004 eV)

CSC/C=N/CS(C)(=O)=O:

conformer,shape,ΔE (eV)
1,C1-S2-C3-C4 -66°; S2-C3-C4-N5 115°; C4-N5-C6-S7 112°; N5-C6-S7-C8 59°,0.000
2,C1-S2-C3-C4 -71°; S2-C3-C4-N5 109°; C4-N5-C6-S7 -100°; N5-C6-S7-C8 -59°,0.053
3,C1-S2-C3-C4 60°; S2-C3-C4-N5 91°; C4-N5-C6-S7 83°; N5-C6-S7-C8 52°,0.094
4,C1-S2-C3-C4 81°; S2-C3-C4-N5 126°; C4-N5-C6-S7 -96°; N5-C6-S7-C8 -59°,0.127

CSC/C=N\CS(C)(=O)=O:

conformer,shape,ΔE (eV)
1,C1-S2-C3-C4 68°; S2-C3-C4-N5 -113°; C4-N5-C6-S7 -87°; N5-C6-S7-C8 -56°,0.000
2,C1-S2-C3-C4 -67°; S2-C3-C4-N5 145°; C4-N5-C6-S7 -97°; N5-C6-S7-C8 -56°,0.011
3,C1-S2-C3-C4 -58°; S2-C3-C4-N5 -76°; C4-N5-C6-S7 -94°; N5-C6-S7-C8 -57°,0.053

CSC/N=C\CBr:

conformer,shape,ΔE (eV)
1,C1-S2-C3-N4 -61°; S2-C3-N4-C5 -81°; N4-C5-C6-Br7 -105°,0.000
2,C1-S2-C3-N4 58°; S2-C3-N4-C5 73°; N4-C5-C6-Br7 -122°,0.032
3,C1-S2-C3-N4 69°; S2-C3-N4-C5 -112°; N4-C5-C6-Br7 -91°,0.044
4,C1-S2-C3-N4 -66°; S2-C3-N4-C5 -118°; N4-C5-C6-Br7 85°,0.050
5,C1-S2-C3-N4 -172°; S2-C3-N4-C5 -82°; N4-C5-C6-Br7 -106°,0.065